Reaction energies, computed (isolated molecules, 298.15 K, ±0.8 kcal/mol)

reaction: reaction enthalpy (kcal/mol) | ΔG (kcal/mol)
- CC(=O)Oc1ccc(C=[N+]=[N-])cc1 + ClCl (chlorine) -> CC(=O)Oc1ccc(C=[N+]=[N-])c(Cl)c1 + Cl (hydrogen chloride): -28.9 | -28.2
- CC(=O)Oc1ccc(OC(C)=O)cc1 + ClCl (chlorine) -> CC(=O)Oc1ccc(OC(C)=O)c(Cl)c1 + Cl (hydrogen chloride): -27.9 | -27.6
- CC(=O)Oc1ccc(OS(=O)(=O)O)cc1 + C (methane) -> CC (ethane) + O=COc1ccc(OS(=O)(=O)O)cc1: 10.5 | 10.2
- CC(=O)c1ccc(C)cc1 + ClCl (chlorine) -> Cc1ccc(C(=O)CCl)cc1 + Cl (hydrogen chloride): -24.2 | -23.5
- CC(=O)c1ccc(CC(=O)O)cc1 + CO (methanol) -> COC(C)(O)c1ccc(CC(=O)O)cc1: -7.3 | 6.0
- CC(=O)c1ccc(Cl)cc1 + C#N (hydrogen cyanide) -> CC(O)(C#N)c1ccc(Cl)cc1: -7.6 | 3.8
- CC(C)(C)c1ccc(C(=O)O)cc1 + ClCl (chlorine) -> CC(C)(CCl)c1ccc(C(=O)O)cc1 + Cl (hydrogen chloride): -28.2 | -27.5
- CC(C)(C)c1ccc(C2CC2)cc1 + ClCl (chlorine) -> CC(C)(C)c1ccc(C2CC2Cl)cc1 + Cl (hydrogen chloride): -27.7 | -27.3